Isomers, computed (gas phase, 298.15 K)

**C9H6N2 (±0.5 kcal/mol)**

| isomer | enthalpy above the lowest of these (kcal/mol) |
| --- | --- |
| CC#Cc1ncccc1C#N | 0.0 |
| C#CCc1ncccc1C#N | 4.4 |
| C#Cc1ncccc1CC#N | 4.9 |

**C6H12N2O3 (±0.2 kcal/mol)**

| isomer | enthalpy above the lowest of these (kcal/mol) |
| --- | --- |
| COC(=O)C/C(=N\O)N(C)C | 0.0 |
| COC(=O)C/C(=N/O)N(C)C | 3.3 |

**C14H22N4OS (±0.9 kcal/mol)**

| isomer | enthalpy above the lowest of these (kcal/mol) |
| --- | --- |
| NN(C/C(=C\N1CCCCC1)OCS)c1cccnc1 | 33.8 |
| CNc1cc(NC(=O)[C@@H]2CSC[C@@H]3CC[C@@H]3C2)n(C)n1 | 0.0 |

**C12H20O (±0.6 kcal/mol)**

| isomer | enthalpy above the lowest of these (kcal/mol) |
| --- | --- |
| C=C[C@@]12CCCCC[C@@H]1CCOC2 | 28.1 |
| C1CC[C@@H]2O[C@@H]3CCC[C@@H]3C[C@H]2C1 | 0.0 |
| C1CC[C@@H]2[C@@H](C1)CC[C@@H]1OCC[C@@H]21 | 2.0 |
| O=C(CC1CC1)C1CCCCCC1 | 28.9 |

**C8H17N3O5S (±0.3 kcal/mol)**

| isomer | enthalpy above the lowest of these (kcal/mol) |
| --- | --- |
| NS(=O)(=O)[C@@H]1CCC[C@@H]([N+](=O)[O-])[C@H](NO)CC1 | 1.9 |
| NS(=O)(=O)[C@@H]1CCC[C@@H]([N+](=O)[O-])[C@@H](NO)CC1 | 2.0 |
| NS(=O)(=O)[C@@H]1CCC[C@H]([N+](=O)[O-])[C@@H](NO)CC1 | 0.0 |
| NS(=O)(=O)[C@@H]1CCC[C@H]([N+](=O)[O-])[C@H](NO)CC1 | 1.8 |

**C13H16 (±0.2 kcal/mol)**

| isomer | enthalpy above the lowest of these (kcal/mol) |
| --- | --- |
| CC(C)/C=C\C=C\c1ccccc1 | 1.2 |
| CC(C)/C=C\C=C/c1ccccc1 | 3.7 |
| CC(C)/C=C/C=C\c1ccccc1 | 2.3 |
| CC(C)/C=C/C=C/c1ccccc1 | 0.0 |

**C13H16O2 (±0.2 kcal/mol)**

| isomer | enthalpy above the lowest of these (kcal/mol) |
| --- | --- |
| O=C1CC[C@@H](O)C[C@H]1Cc1ccccc1 | 0.6 |
| O=C1CC[C@@H](O)C[C@@H]1Cc1ccccc1 | 0.0 |

**C13H16N2O (±0.7 kcal/mol)**

| isomer | enthalpy above the lowest of these (kcal/mol) |
| --- | --- |
| C#Cc1cc(C(C)(C)C)cc(NC(C)=O)n1 | 11.4 |
| CN(C)c1cccc2c(CCO)nccc12 | 0.0 |